Computed reaction enthalpies from bond strengths (gas phase, 298.15 K, bond dissociation enthalpies in kcal/mol, from a machine-learned potential, ±0.5 kcal/mol):

C=C(COC)C1CO1 + OO → OC1CO1 + C=C(O)COC
Broken: C-C in C=C(COC)C1CO1 106.7, O-O in OO 50.1
Formed: C-O in OC1CO1 105.5, C-O in C=C(O)COC 111.6
ΔH = 156.8 - 217.1 = -60.3 kcal/mol